## Electron affinities of radicals (computed, isolated molecules, 298.15 K, ±0.6 kcal/mol)

| radical | anion | electron affinity (kcal/mol) |
| --- | --- | --- |
| [CH2]C(=O)OC(CCC#N)c1ccc(C)cc1 | [CH2-]C(=O)OC(CCC#N)c1ccc(C)cc1 | 53.5 |
| CC(=O)OC(C[CH]C#N)c1ccc(C)cc1 | CC(=O)OC(C[CH-]C#N)c1ccc(C)cc1 | 40.3 |